# Isomers, computed (isolated molecules, 298.15 K)

## C7H13NO4S (±0.6 kcal/mol)

isomer: relative enthalpy (kcal/mol)
COC(=O)[C@H]1CCC[C@@H]1S(N)(=O)=O: 0.0
COC(=O)C/C(=N\C[S@](C)=O)OC: 34.0
CC(=O)ON1CC[C@H](S(C)(=O)=O)C1: 41.9
CS(=O)(=O)C1([N+](=O)[O-])CCCCC1: 69.3

## C7H12O2S (±0.2 kcal/mol)

CSC/C=C/C(=O)CCO: 0.0
CSC/C=C\C(=O)CCO: 1.5